## Conformers of C=Cn1ccc(N(N[C@H](O)c2coc([C@@H](CO)NO)n2)C(N)=O)n1 (computed, isolated molecules, atoms numbered as in the SMILES, hydrogens last, machine-learned potential, ±0.4 kJ/mol)

conformer,shape,relative energy (kJ/mol)
1,C1-C2-N3-C4 164°; C5-C6-N7-N8 -17°; C6-N7-N8-C9 -92°; N7-N8-C9-O10 83°; N8-C9-O10-H32 -90°; hydrogen bond O19-H···N20 2.19 Å; hydrogen bond N22-H···N24 1.94 Å,0.0
2,C1-C2-N3-C4 -2°; C5-C6-N7-N8 5°; C6-N7-N8-C9 75°; N7-N8-C9-O10 -172°; N8-C9-O10-H32 -77°; hydrogen bond O17-H···O23 1.85 Å; hydrogen bond N22-H···N24 1.90 Å,2.1
3,C1-C2-N3-C4 -179°; C5-C6-N7-N8 176°; C6-N7-N8-C9 -101°; N7-N8-C9-O10 176°; N8-C9-O10-H32 -101°; hydrogen bond N8-H···N24 2.15 Å; hydrogen bond O10-H···N20 2.15 Å,4.7
4,C1-C2-N3-C4 175°; C5-C6-N7-N8 -2°; C6-N7-N8-C9 -99°; N7-N8-C9-O10 80°; N8-C9-O10-H32 -93°; hydrogen bond O10-H···N20 2.22 Å; hydrogen bond O19-H···O17 2.22 Å; hydrogen bond N22-H···N24 1.90 Å,8.9
5,C1-C2-N3-C4 180°; C5-C6-N7-N8 -179°; C6-N7-N8-C9 -82°; N7-N8-C9-O10 -82°; N8-C9-O10-H32 58°,11.8